Conformers (calculated, isolated molecules, atoms numbered as in the SMILES, hydrogens last, ±0.1 kcal/mol)

**CN(C)CC(O)(O)C#N**

conformer: shape | energy above the lowest (kcal/mol)
1: C1-N2-C4-C5 -146°; N2-C4-C5-O6 -81°; C4-C5-O6-H18 170°; C4-C5-O7-H19 -31°; hydrogen bond O7-H···N2 1.99 Å | 0.00
2: C1-N2-C4-C5 -154°; N2-C4-C5-O6 32°; C4-C5-O6-H18 -14°; C4-C5-O7-H19 179°; hydrogen bond O6-H···N2 1.95 Å | 1.17
3: C1-N2-C4-C5 -117°; N2-C4-C5-O6 -62°; C4-C5-O6-H18 53°; C4-C5-O7-H19 -53° | 4.80

**COC(=O)[C@@](C)(O)C#N**

1: C1-O2-C3-O4 -2°; O2-C3-C5-C6 54°; C3-C5-O7-H16 15°; hydrogen bond O7-H···O4 2.05 Å | 0.00
2: C1-O2-C3-O4 1°; O2-C3-C5-C6 -161°; C3-C5-O7-H16 49° | 1.87

**COC(=O)[C@@](O)(C#N)CC=O**

1: C1-O2-C3-O4 3°; O2-C3-C5-O6 168°; C3-C5-O6-H15 13°; C3-C5-C9-C10 51°; C5-C9-C10-O11 -17°; hydrogen bond O6-H···O4 2.04 Å | 0.00
2: C1-O2-C3-O4 -4°; O2-C3-C5-O6 -18°; C3-C5-O6-H15 20°; C3-C5-C9-C10 57°; C5-C9-C10-O11 -12° | 1.95
3: C1-O2-C3-O4 -2°; O2-C3-C5-O6 173°; C3-C5-O6-H15 15°; C3-C5-C9-C10 174°; C5-C9-C10-O11 -146°; hydrogen bond O6-H···O4 2.05 Å | 2.30
4: C1-O2-C3-O4 -1°; O2-C3-C5-O6 -61°; C3-C5-O6-H15 -176°; C3-C5-C9-C10 174°; C5-C9-C10-O11 -11°; hydrogen bond O6-H···O11 1.99 Å | 2.80

**COC(=O)[C@@](O)(C#N)CCCO**

1: C1-O2-C3-O4 -1°; O2-C3-C5-O6 176°; C3-C5-O6-H16 11°; C3-C5-C9-C10 58°; C5-C9-C10-C11 -180°; hydrogen bond O6-H···O4 2.03 Å | 0.00
2: C1-O2-C3-O4 6°; O2-C3-C5-O6 167°; C3-C5-O6-H16 22°; C3-C5-C9-C10 72°; C5-C9-C10-C11 -76°; hydrogen bond O6-H···O4 2.05 Å | 0.18
3: C1-O2-C3-O4 -1°; O2-C3-C5-O6 176°; C3-C5-O6-H16 11°; C3-C5-C9-C10 177°; C5-C9-C10-C11 178°; hydrogen bond O6-H···O4 2.02 Å | 0.33
4: C1-O2-C3-O4 -2°; O2-C3-C5-O6 178°; C3-C5-O6-H16 8°; C3-C5-C9-C10 -175°; C5-C9-C10-C11 -70°; hydrogen bond O6-H···O4 1.97 Å; hydrogen bond O12-H···O6 1.91 Å | 0.57
5: C1-O2-C3-O4 -1°; O2-C3-C5-O6 175°; C3-C5-O6-H16 13°; C3-C5-C9-C10 56°; C5-C9-C10-C11 177°; hydrogen bond O6-H···O4 2.04 Å | 0.91

**COC(=O)[C@@](O)(C#N)CCN**

1: C1-O2-C3-O4 4°; O2-C3-C5-O6 178°; C3-C5-O6-H15 16°; C3-C5-C9-C10 70°; C5-C9-C10-N11 -57°; hydrogen bond O6-H···O4 2.03 Å | 0.00
2: C1-O2-C3-O4 -2°; O2-C3-C5-O6 -164°; C3-C5-O6-H15 -77°; C3-C5-C9-C10 57°; C5-C9-C10-N11 60°; hydrogen bond O6-H···N11 1.90 Å | 0.08
3: C1-O2-C3-O4 -2°; O2-C3-C5-O6 176°; C3-C5-O6-H15 12°; C3-C5-C9-C10 180°; C5-C9-C10-N11 -177°; hydrogen bond O6-H···O4 2.02 Å | 1.23
4: C1-O2-C3-O4 8°; O2-C3-C5-O6 -146°; C3-C5-O6-H15 -25°; C3-C5-C9-C10 -56°; C5-C9-C10-N11 77°; hydrogen bond O6-H···O4 2.10 Å | 1.39
5: C1-O2-C3-O4 -2°; O2-C3-C5-O6 178°; C3-C5-O6-H15 10°; C3-C5-C9-C10 165°; C5-C9-C10-N11 60°; hydrogen bond O6-H···O4 2.02 Å | 1.43

**COC(=O)[C@@](O)(C#N)CP(C)C**

1: C1-O2-C3-O4 1°; O2-C3-C5-O6 171°; C3-C5-O6-H16 17°; C3-C5-C9-P10 56°; C5-C9-P10-C11 92°; hydrogen bond O6-H···O4 2.03 Å | 0.00
2: C1-O2-C3-O4 -2°; O2-C3-C5-O6 176°; C3-C5-O6-H16 13°; C3-C5-C9-P10 177°; C5-C9-P10-C11 -87°; hydrogen bond O6-H···O4 2.03 Å | 1.75
3: C1-O2-C3-O4 -2°; O2-C3-C5-O6 -172°; C3-C5-O6-H16 -10°; C3-C5-C9-P10 61°; C5-C9-P10-C11 172°; hydrogen bond O6-H···O4 2.04 Å | 2.27
4: C1-O2-C3-O4 6°; O2-C3-C5-O6 -152°; C3-C5-O6-H16 -24°; C3-C5-C9-P10 -46°; C5-C9-P10-C11 -76°; hydrogen bond O6-H···O4 2.10 Å | 2.37
5: C1-O2-C3-O4 -1°; O2-C3-C5-O6 168°; C3-C5-O6-H16 24°; C3-C5-C9-P10 68°; C5-C9-P10-C11 70°; hydrogen bond O6-H···O4 2.09 Å | 3.00